Computed electron affinities of radicals (gas phase, 298.15 K, ±0.5 kcal/mol)

radical: anion; electron affinity (kcal/mol)
C#CC(C)C[CH]S(C)(=O)=O: C#CC(C)C[CH-]S(C)(=O)=O; 50.2
C#CC(C)CC[S]: C#CC(C)CC[S-]; 50.9
C#CC(C)CCS([CH2])(=O)=O: C#CC(C)CCS([CH2-])(=O)=O; 53.8
[C]#CC(C)CCSC: [C-]#CC(C)CCSC; 72.3
[C]#CC(C)CCS: [C-]#CC(C)CCS; 73.2
[C]#CC(C)CC[N+](=O)[O-]: [C-]#CC(C)CC[N+](=O)[O-]; 77.4
[C]#CC(C)CCS(C)(=O)=O: [C-]#CC(C)CCS(C)(=O)=O; 80.9